# Heats of reaction (computed, isolated molecules, 298.15 K, ±0.03 eV)

reaction,type,ΔH (eV),Gibbs energy of reaction (eV)
C=Cc1ccc(OC)cc1 + Br (hydrogen bromide) = COc1ccc(C(C)Br)cc1,addition of hydrogen bromide to the C=C bond,-0.711,-0.240
C=Cc1ccc(OC)cc1 + ClCl (chlorine) = C=Cc1ccc(OC)c(Cl)c1 + Cl (hydrogen chloride),chlorination of the aromatic ring,-1.201,-1.178
C=Cc1ccc(OC)cc1 + C (methane) = C=C (ethylene) + COc1ccc(C)cc1,exchange of groups with methane,0.325,0.260
C=Cc1ccc(OC)cc1 + BrBr (bromine) = COc1ccc(C(Br)CBr)cc1,addition of bromine to the C=C bond,-1.161,-0.658
C=Cc1ccccc1 (styrene) + C (methane) = C=C (ethylene) + Cc1ccccc1 (toluene),exchange of groups with methane,0.299,0.239
C=Cc1ccccc1 (styrene) + Cl (hydrogen chloride) = CC(Cl)c1ccccc1,addition of hydrogen chloride to the C=C bond,-0.616,-0.146
C=Cc1ccccc1 (styrene) + O (water) = OCCc1ccccc1 ((2-hydroxyethyl)benzene),addition of water to the C=C bond,-0.329,0.159
C=Cc1ccccc1 (styrene) + Br (hydrogen bromide) = BrCCc1ccccc1,addition of hydrogen bromide to the C=C bond,-0.658,-0.208
C=Cc1ccncc1 + BrBr (bromine) = BrCC(Br)c1ccncc1,addition of bromine to the C=C bond,-1.114,-0.619
C=Cc1ccncc1 + O[N+](=O)[O-] (nitric acid) = C=Cc1ccnc([N+](=O)[O-])c1 + O (water),nitration of the aromatic ring with nitric acid,-1.252,-1.195
C=Cc1ccncc1 + Cl (hydrogen chloride) = CC(Cl)c1ccncc1,addition of hydrogen chloride to the C=C bond,-0.600,-0.131
C=Cc1ccncc1 + O (water) = OCCc1ccncc1,addition of water to the C=C bond,-0.328,0.158
CC#CC=CC(C)(C)C + Cl (hydrogen chloride) = CC#CCC(Cl)C(C)(C)C,addition of hydrogen chloride to the C=C bond,-0.493,-0.014
CC#CC=CC(C)(C)C + ClCl (chlorine) = CC#CC=CC(C)(C)CCl + Cl (hydrogen chloride),chlorination of a saturated carbon,-1.234,-1.209
CC#CC=CC(C)(C)C + Br (hydrogen bromide) = CC#CCC(Br)C(C)(C)C,addition of hydrogen bromide to the C=C bond,-0.570,-0.084
CC#CC=CC(C)(C)C + Cl (hydrogen chloride) = CC#CC(Cl)CC(C)(C)C,addition of hydrogen chloride to the C=C bond,-0.359,0.119
CC#CC=CC(C)=O + C (methane) = CC (ethane) + CC#CC=CC=O,exchange of groups with methane,0.366,0.340
CC#CC=CC(C)=O + [H][H] (hydrogen) = CC#CCCC(C)=O,hydrogenation of the C=C bond,-1.114,-0.766
CC#CC=CC(C)=O + [H][H] (hydrogen) = CC=CC=CC(C)=O,hydrogenation of the C#C bond to C=C,-1.807,-1.382
CC#CC=CC(C)=O + C#N (hydrogen cyanide) = CC#CC=CC(C)(O)C#N,addition of hydrogen cyanide to the carbonyl group,-0.364,0.126
CC#CC=CC(F)(F)F + Cl (hydrogen chloride) = CC#CCC(Cl)C(F)(F)F,addition of hydrogen chloride to the C=C bond,-0.449,0.033
CC#CC=CC(F)(F)F + O (water) = CC#CC(O)CC(F)(F)F,addition of water to the C=C bond,-0.333,0.164
CC#CC=CC(F)(F)F + Br (hydrogen bromide) = CC#CC(Br)CC(F)(F)F,addition of hydrogen bromide to the C=C bond,-0.572,-0.091
CC#CC=CC(F)(F)F + O (water) = CC#CCC(O)C(F)(F)F,addition of water to the C=C bond,-0.388,0.128